## Computed reaction energies (gas phase, 298.15 K, ±0.6 kcal/mol)

reaction	reaction enthalpy (kcal/mol)	Gibbs energy of reaction (kcal/mol)
COC1CCN(S)CC1Cl + Cl → COC1CCN(S)CC1 + ClCl	29.7	29.4
SN1CCC(OCCl)CC1 + Cl → COC1CCN(S)CC1 + ClCl	32.5	31.7
O=[N+]([O-])c1oc(O)cc1Cl + Cl → O=[N+]([O-])c1ccc(O)o1 + ClCl	23.2	22.8
O=[N+]([O-])c1cc(Cl)c(O)o1 + Cl → O=[N+]([O-])c1ccc(O)o1 + ClCl	24.0	23.5
Nc1ccc(O)o1 + 2 O → O=[N+]([O-])c1ccc(O)o1 + 3 [H][H]	111.4	108.8
O=[N+]([O-])c1cc(O)oc1[N+](=O)[O-] + O → O=[N+]([O-])c1ccc(O)o1 + O[N+](=O)[O-]	16.1	14.9
O=c1ccoc([N+](=O)[O-])c1 + O → O=c1ccocc1 + O[N+](=O)[O-]	22.5	21.7
O=c1ccocc1Cl + Cl → O=c1ccocc1 + ClCl	25.8	25.7
O=c1ccoc(Cl)c1 + Cl → O=c1ccocc1 + ClCl	27.3	27.3
O=c1ccocc1[N+](=O)[O-] + O → O=c1ccocc1 + O[N+](=O)[O-]	20.9	20.1
CC=CNC(C#N)C1CC=CCC1 → C=CC(C#N)NC=CC + C=CC=C	41.0	26.1
C=C + CC=CNC(C)C#N → C=CC(C#N)NC=CC + C	-3.8	-2.9
C=CC(C#N)NCC(C)Br → C=CC(C#N)NC=CC + Br	15.2	4.0
C=CC(C#N)NCCC → C=CC(C#N)NC=CC + [H][H]	24.3	15.8
C=CN + CP(C)NC(=O)O → C=CNC(=O)NP(C)C + O	-3.4	-2.5
CC(O)NC(=O)NP(C)C → C=CNC(=O)NP(C)C + O	15.2	3.5
CC(Cl)NC(=O)NP(C)C → C=CNC(=O)NP(C)C + Cl	15.2	4.3
CCNC(=O)NP(C)C → C=CNC(=O)NP(C)C + [H][H]	26.5	18.0
NC(=O)C1CC(=O)N(S)C1 → N#CC1CC(=O)N(S)C1 + O	19.3	8.4
N#CC1CN(S)C(=O)C1Cl + Cl → N#CC1CC(=O)N(S)C1 + ClCl	24.6	24.1
C#N + CC1CC(=O)N(S)C1 → N#CC1CC(=O)N(S)C1 + C	-6.1	-5.8
N#CC1CC(=O)N(S)C1Cl + Cl → N#CC1CC(=O)N(S)C1 + ClCl	31.0	30.3